## Acidities, computed (gas phase, 298.15 K, machine-learned potential, ±0.03 eV)

### COCOC(=O)c1cccc(CN)c1

ion formed: atom | deprotonation enthalpy (eV)
- COCOC(=O)c1cccc(C[NH-])c1: N | 16.695

### COCOC(=O)c1cccc(CO)c1

- COCOC(=O)c1cccc(C[O-])c1: O | 15.756